Geometry of CC(=O)c1cccc(NCC(F)(F)F)c1, C10H10F3NO (computed, gas phase, Å, at the energy minimum)

25
CC(=O)c1cccc(NCC(F)(F)F)c1
C -3.253 0.663 2.458
C -2.439 0.737 1.192
O -2.846 1.347 0.223
C -1.115 0.042 1.151
C -0.619 -0.666 2.240
C 0.626 -1.286 2.139
C 1.358 -1.206 0.968
C 0.864 -0.493 -0.135
N 1.617 -0.471 -1.309
C 1.269 0.473 -2.338
C 2.197 0.307 -3.515
F 3.482 0.417 -3.139
F 1.964 1.252 -4.427
F 2.062 -0.876 -4.111
C -0.373 0.133 -0.030
H -4.175 1.215 2.312
H -3.479 -0.373 2.706
H -2.697 1.088 3.293
H -1.182 -0.739 3.158
H 1.024 -1.839 2.977
H 2.317 -1.701 0.891
H 2.609 -0.529 -1.141
H 0.262 0.281 -2.702
H 1.326 1.520 -2.020
H -0.800 0.704 -0.841

Rotational constants (GHz): 1.195, 0.261, 0.223